**Calculated conformers (isolated molecules, atoms numbered as in the SMILES, hydrogens last, machine-learned potential, ±0.4 kJ/mol)**

C=C[C@@H](F)O/C=C\O:

conformer: shape, ΔE (kJ/mol)
1: C1-C2-C3-F4 116°; C2-C3-O5-C6 173°; C3-O5-C6-C7 -141°; C6-C7-O8-H15 0°, 0.00
2: C1-C2-C3-F4 4°; C2-C3-O5-C6 168°; C3-O5-C6-C7 -154°; C6-C7-O8-H15 -1°, 2.35
3: C1-C2-C3-F4 -126°; C2-C3-O5-C6 173°; C3-O5-C6-C7 -137°; C6-C7-O8-H15 1°, 3.32
4: C1-C2-C3-F4 8°; C2-C3-O5-C6 -53°; C3-O5-C6-C7 148°; C6-C7-O8-H15 1°, 3.53
5: C1-C2-C3-F4 122°; C2-C3-O5-C6 -58°; C3-O5-C6-C7 137°; C6-C7-O8-H15 0°, 4.15

C=C[C@@H](F)O/C=C/OC(C)=O:

1: C1-C2-C3-F4 7°; C2-C3-O5-C6 167°; C3-O5-C6-C7 15°; C6-C7-O8-C9 172°; C7-O8-C9-C10 177°, 0.00
2: C1-C2-C3-F4 113°; C2-C3-O5-C6 174°; C3-O5-C6-C7 -147°; C6-C7-O8-C9 -177°; C7-O8-C9-C10 -179°, 0.33
3: C1-C2-C3-F4 -133°; C2-C3-O5-C6 166°; C3-O5-C6-C7 15°; C6-C7-O8-C9 166°; C7-O8-C9-C10 178°, 0.37
4: C1-C2-C3-F4 7°; C2-C3-O5-C6 171°; C3-O5-C6-C7 -149°; C6-C7-O8-C9 -176°; C7-O8-C9-C10 -179°, 1.84
5: C1-C2-C3-F4 -132°; C2-C3-O5-C6 171°; C3-O5-C6-C7 -151°; C6-C7-O8-C9 176°; C7-O8-C9-C10 179°, 2.08

C=C[C@@H](F)O/C=C/c1ccc(F)cc1:

1: C1-C2-C3-F4 115°; C2-C3-O5-C6 166°; C3-O5-C6-C7 14°; C6-C7-C8-C9 28°, 0.00
2: C1-C2-C3-F4 115°; C2-C3-O5-C6 171°; C3-O5-C6-C7 -172°; C6-C7-C8-C9 22°, 1.78
3: C1-C2-C3-F4 -130°; C2-C3-O5-C6 170°; C3-O5-C6-C7 -174°; C6-C7-C8-C9 23°, 3.39
4: C1-C2-C3-F4 8°; C2-C3-O5-C6 169°; C3-O5-C6-C7 178°; C6-C7-C8-C9 -5°, 3.51
5: C1-C2-C3-F4 8°; C2-C3-O5-C6 -56°; C3-O5-C6-C7 160°; C6-C7-C8-C9 -26°, 4.06